Effects of one substituent (computed, gas phase, 298.15 K, ±0.6 kcal/mol)

Bond dissociation enthalpy

substituent: molecule | product | bond dissociation enthalpy (kcal/mol)
4-cyanophenyl: N#Cc1ccc(-c2ccc(C3CO3)[nH]2)cc1 | N#Cc1ccc(-c2[c]cc(C3CO3)[nH]2)cc1 + [H] | 119.1
H: c1c[nH]c(C2CO2)c1 | [c]1c[nH]c(C2CO2)c1 + [H] | 119.4
propynyl: CC#Cc1ccc(C2CO2)[nH]1 | CC#Cc1[c]cc(C2CO2)[nH]1 + [H] | 119.9
4-aminophenyl: Nc1ccc(-c2ccc(C3CO3)[nH]2)cc1 | Nc1ccc(-c2[c]cc(C3CO3)[nH]2)cc1 + [H] | 118.9
phenyl: c1ccc(-c2ccc(C3CO3)[nH]2)cc1 | [c]1cc(C2CO2)[nH]c1-c1ccccc1 + [H] | 119.1
dimethylphosphino: CP(C)c1ccc(C2CO2)[nH]1 | CP(C)c1[c]cc(C2CO2)[nH]1 + [H] | 118.7
nitro: O=[N+]([O-])c1ccc(C2CO2)[nH]1 | O=[N+]([O-])c1[c]cc(C2CO2)[nH]1 + [H] | 121.6

benzyl: CC(C)CC(N)CCc1ccccc1 | CC(C)C[C](N)CCc1ccccc1 + [H] | 90.8
acetyl: CC(=O)CC(N)CC(C)C | CC(=O)C[C](N)CC(C)C + [H] | 90.9
carbamoyl: CC(C)CC(N)CC(N)=O | CC(C)C[C](N)CC(N)=O + [H] | 91.0
trifluoromethyl: CC(C)CC(N)CC(F)(F)F | CC(C)C[C](N)CC(F)(F)F + [H] | 89.9
hydroxy: CC(C)CC(N)CO | CC(C)C[C](N)CO + [H] | 92.6
formyl: CC(C)CC(N)CC=O | CC(C)C[C](N)CC=O + [H] | 90.3
dimethylamino: CC(C)CC(N)CN(C)C | CC(C)C[C](N)CN(C)C + [H] | 89.4
H: CC(C)CC(C)N | C[C](N)CC(C)C + [H] | 90.8
nitro: CC(C)CC(N)C[N+](=O)[O-] | CC(C)C[C](N)C[N+](=O)[O-] + [H] | 88.0
acetoxy: CC(=O)OCC(N)CC(C)C | CC(=O)OC[C](N)CC(C)C + [H] | 90.6
acetamido: CC(=O)NCC(N)CC(C)C | CC(=O)NC[C](N)CC(C)C + [H] | 92.1
methyl: CCC(N)CC(C)C | CC[C](N)CC(C)C + [H] | 91.1

Proton affinity

substituent: molecule | product | proton affinity (kcal/mol)
hydroxy: Oc1cc(Cc2ccccc2)ccn1 | Oc1cc(Cc2ccccc2)cc[nH+]1 | 225.2
carbamoyl: NC(=O)c1cc(Cc2ccccc2)ccn1 | NC(=O)c1cc(Cc2ccccc2)cc[nH+]1 | 226.7
methyl: Cc1cc(Cc2ccccc2)ccn1 | Cc1cc(Cc2ccccc2)cc[nH+]1 | 232.6
carboxy: O=C(O)c1cc(Cc2ccccc2)ccn1 | O=C(O)c1cc(Cc2ccccc2)cc[nH+]1 | 224.4
formyl: O=Cc1cc(Cc2ccccc2)ccn1 | O=Cc1cc(Cc2ccccc2)cc[nH+]1 | 224.7
acetamido: CC(=O)Nc1cc(Cc2ccccc2)ccn1 | CC(=O)Nc1cc(Cc2ccccc2)cc[nH+]1 | 235.0
methoxycarbonyl: COC(=O)c1cc(Cc2ccccc2)ccn1 | COC(=O)c1cc(Cc2ccccc2)cc[nH+]1 | 231.6
cyano: N#Cc1cc(Cc2ccccc2)ccn1 | N#Cc1cc(Cc2ccccc2)cc[nH+]1 | 215.8
methylthio: CSc1cc(Cc2ccccc2)ccn1 | CSc1cc(Cc2ccccc2)cc[nH+]1 | 230.4
cyclopropyl: c1ccc(Cc2ccnc(C3CC3)c2)cc1 | c1ccc(Cc2cc[nH+]c(C3CC3)c2)cc1 | 232.7
chloro: Clc1cc(Cc2ccccc2)ccn1 | Clc1cc(Cc2ccccc2)cc[nH+]1 | 222.6
mercapto: Sc1cc(Cc2ccccc2)ccn1 | Sc1cc(Cc2ccccc2)cc[nH+]1 | 226.5